## Geometry, calculated (gas phase, Å, at the energy minimum)

### CO[C@@H]1NC(=O)[C@@H]1C(=O)O, C5H7NO4

17
CO[C@@H]1NC(=O)[C@@H]1C(=O)O C5H7NO4
O -0.81 -1.16 0.31
H -1.75 0.66 0.34
H -1.54 -0.39 -2.23
O 1.01 0.83 -2.71
C -0.92 0.14 -0.15
H -1.00 -2.34 1.94
C 1.66 0.41 0.40
N -0.97 0.16 -1.60
O 2.73 0.32 -0.41
H 0.31 2.00 -0.02
C 0.41 0.95 -0.26
O 1.72 0.12 1.56
H -2.12 -0.96 1.91
H -0.39 -0.71 2.30
C -1.10 -1.28 1.70
H 2.48 0.56 -1.32
C 0.27 0.68 -1.76

Rotational constants (GHz): 1.773, 1.376, 0.852

### CO[C@@H]1NC(=O)[C@H]1C(=O)O, C5H7NO4

17
CO[C@@H]1NC(=O)[C@H]1C(=O)O C5H7NO4
N -0.06 1.47 -0.07
H 0.43 -0.84 -1.58
H -0.30 2.34 0.37
H -2.56 -0.16 1.63
H -3.59 -0.34 0.20
C 1.04 1.17 -0.83
O 2.67 -1.70 -0.91
H -0.24 -0.16 1.31
O 1.88 1.82 -1.36
C -0.38 0.08 0.26
C 0.76 -0.36 -0.66
O 2.11 -1.10 1.18
O -1.61 -0.38 -0.20
H -2.77 1.20 0.50
C -2.69 0.11 0.58
C 1.89 -1.08 -0.01
H 3.41 -2.09 -0.42

Rotational constants (GHz): 1.991, 0.992, 0.769

### O=C(O)[C@H]1CC[C@@H]([N+](=O)[O-])CC1, C7H11NO4

23
O=C(O)[C@H]1CC[C@@H]([N+](=O)[O-])CC1 C7H11NO4
H 1.56 -1.40 0.82
C 1.19 0.94 -0.62
H -0.75 -2.29 0.54
C -0.03 0.48 -1.41
H 1.98 0.91 1.38
N -1.53 -1.41 -1.90
H 0.48 -1.62 -1.51
C 0.02 1.61 1.49
C 1.04 0.67 0.88
C -0.54 -1.23 0.36
H -0.90 1.07 -1.13
C -0.32 -0.99 -1.12
H -1.41 -0.66 0.68
H 1.35 2.01 -0.79
O -0.27 1.27 2.77
C 0.70 -0.80 1.14
O -2.60 -0.92 -1.56
O -0.48 2.56 0.95
H 0.56 -0.97 2.20
O -1.37 -2.19 -2.82
H -0.90 1.93 3.09
H 2.08 0.41 -0.97
H 0.14 0.62 -2.48

Rotational constants (GHz): 1.815, 0.562, 0.560